Computed proton affinities (gas phase, 298.15 K, machine-learned potential, ±0.5 kcal/mol):

**CC(C)C1CNC1CN**

| ion formed | atom | proton affinity (kcal/mol) |
| --- | --- | --- |
| CC(C)C1C[NH2+]C1CN | N | 237.2 |
| CC(C)C1CNC1C[NH3+] | N | 230.5 |

**CC(C)C1CNCC1C(C)(C)C**

| ion formed | atom | proton affinity (kcal/mol) |
| --- | --- | --- |
| CC(C)C1C[NH2+]CC1C(C)(C)C | N | 233.1 |

**CC(C)C1CNCOC1**

| ion formed | atom | proton affinity (kcal/mol) |
| --- | --- | --- |
| CC(C)C1C[NH2+]COC1 | N | 222.6 |